# Computed tautomeric equilibria (isolated molecules, 298.15 K, ±1.5 kJ/mol)

tautomer A: tautomer B | ΔH (A to B) (kJ/mol) | ΔG (A to B) (kJ/mol)
C#CC=C(O)OCF: C#CCC(=O)OCF | -68.2 | -70.9